## Heats of reaction (calculated, gas phase, 298.15 K, ±0.019 to 0.04 eV)

| reaction | type | reaction enthalpy (eV) |
| --- | --- | --- |
| CS(=O)(=O)CC(=O)Nc1cccc(CO)c1 + ClCl (chlorine) = CS(=O)(=O)CC(=O)Nc1cc(CO)ccc1Cl + Cl (hydrogen chloride) | chlorination of the aromatic ring | -1.258 |
| CS(=O)(=O)CC(=O)Nc1cccc(CO)c1 + O (water) = CS(=O)(=O)CC(=O)O + Nc1cccc(CO)c1 | hydrolysis of the C(=O)-N bond | 0.266 |
| CS(=O)(=O)CC(=O)Nc1cccc(CO)c1 + O[N+](=O)[O-] (nitric acid) = CS(=O)(=O)CC(=O)Nc1ccc([N+](=O)[O-])c(CO)c1 + O (water) | nitration of the aromatic ring with nitric acid | -1.287 |
| CS(=O)(=O)CC(=O)Nc1cccc(CO)c1 + ClCl (chlorine) = CS(=O)(=O)CC(=O)Nc1cccc(C(O)Cl)c1 + Cl (hydrogen chloride) | chlorination of a saturated carbon | -1.429 |
| C=CC=CS + Cl (hydrogen chloride) = CC(Cl)C=CS | addition of hydrogen chloride to the C=C bond | -0.546 |
| C=CC=CS + Br (hydrogen bromide) = CC(Br)C=CS | addition of hydrogen bromide to the C=C bond | -0.645 |
| C=CC=CS + C=C (ethylene) = SC1C=CCCC1 | Diels-Alder reaction with ethylene | -1.712 |
| C=CC=CS + C (methane) = C=CC (propene) + C=CS | exchange of groups with methane | 0.370 |
| CCC(N)c1ccncc1 + ClCl (chlorine) = CCC(N)c1ccnc(Cl)c1 + Cl (hydrogen chloride) | chlorination of the aromatic ring | -1.347 |
| CCC(N)c1ccncc1 + C (methane) = CCC (propane) + NCc1ccncc1 | exchange of groups with methane | 0.273 |
| CCC(N)c1ccncc1 + ClCl (chlorine) = CC(Cl)C(N)c1ccncc1 + Cl (hydrogen chloride) | chlorination of a saturated carbon | -1.385 |
| CCC(N)c1ccncc1 + O[N+](=O)[O-] (nitric acid) = CCC(N)c1ccnc([N+](=O)[O-])c1 + O (water) | nitration of the aromatic ring with nitric acid | -1.277 |
| C#Cc1cnccc1CN + C (methane) = C#Cc1cnccc1C + CN (methylamine) | exchange of groups with methane | 0.168 |
| C#Cc1cnccc1CN + O[N+](=O)[O-] (nitric acid) = C#Cc1cnc([N+](=O)[O-])cc1CN + O (water) | nitration of the aromatic ring with nitric acid | -1.215 |
| C#Cc1cnccc1CN + ClCl (chlorine) = C#Cc1cnc(Cl)cc1CN + Cl (hydrogen chloride) | chlorination of the aromatic ring | -1.330 |
| C#Cc1cnccc1CN + ClCl (chlorine) = C#Cc1cncc(Cl)c1CN + Cl (hydrogen chloride) | chlorination of the aromatic ring | -1.216 |
| COC(C)COC(C)=O + C (methane) = CCOC + CCOC(C)=O (ethyl acetate) | exchange of groups with methane | 0.205 |
| COC(C)COC(C)=O + ClCl (chlorine) = COC(C)C(Cl)OC(C)=O + Cl (hydrogen chloride) | chlorination of a saturated carbon | -1.215 |
| COC(C)COC(C)=O + O (water) = CC(=O)O (acetic acid) + COC(C)CO | hydrolysis of the C(=O)-O bond | 0.100 |
| COC(C)COC(C)=O + ClCl (chlorine) = COC(CCl)COC(C)=O + Cl (hydrogen chloride) | chlorination of a saturated carbon | -1.152 |
| c1nncc2c3c(ncc12)OCCCC3 + ClCl (chlorine) = ClC1CCCc2c(ncc3cnncc23)O1 + Cl (hydrogen chloride) | chlorination of a saturated carbon | -1.342 |
| c1nncc2c3c(ncc12)OCCCC3 + ClCl (chlorine) = ClC1CCc2c(ncc3cnncc23)OC1 + Cl (hydrogen chloride) | chlorination of a saturated carbon | -1.318 |
| c1nncc2c3c(ncc12)OCCCC3 + O[N+](=O)[O-] (nitric acid) = O=[N+]([O-])c1nc2c(c3cnncc13)CCCCO2 + O (water) | nitration of the aromatic ring with nitric acid | -1.049 |
| c1nncc2c3c(ncc12)OCCCC3 + O[N+](=O)[O-] (nitric acid) = O=[N+]([O-])c1nncc2c3c(ncc12)OCCCC3 + O (water) | nitration of the aromatic ring with nitric acid | -1.011 |
| C#Cc1cc(Cl)[nH]n1 + [H][H] (hydrogen) = C=Cc1cc(Cl)[nH]n1 | hydrogenation of the C#C bond to C=C | -1.902 |
| C#Cc1cc(Cl)[nH]n1 + ClCl (chlorine) = C#Cc1n[nH]c(Cl)c1Cl + Cl (hydrogen chloride) | chlorination of the aromatic ring | -1.072 |
| C#Cc1cc(Cl)[nH]n1 + O[N+](=O)[O-] (nitric acid) = C#Cc1n[nH]c(Cl)c1[N+](=O)[O-] + O (water) | nitration of the aromatic ring with nitric acid | -0.946 |
| CC(=O)Nc1cc(NC(C)=O)[nH]n1 + O (water) = CC(=O)Nc1cc(N)n[nH]1 + CC(=O)O (acetic acid) | hydrolysis of the C(=O)-N bond | 0.180 |
| CC(=O)Nc1cc(NC(C)=O)[nH]n1 + O (water) = CC(=O)Nc1cc(N)[nH]n1 + CC(=O)O (acetic acid) | hydrolysis of the C(=O)-N bond | 0.245 |
| CC(=O)Nc1cc(NC(C)=O)[nH]n1 + O[N+](=O)[O-] (nitric acid) = CC(=O)Nc1n[nH]c(NC(C)=O)c1[N+](=O)[O-] + O (water) | nitration of the aromatic ring with nitric acid | -1.380 |
| CC(=O)Nc1cc(NC(C)=O)[nH]n1 + ClCl (chlorine) = CC(=O)Nc1n[nH]c(NC(C)=O)c1Cl + Cl (hydrogen chloride) | chlorination of the aromatic ring | -1.027 |
| COc1ccc(C=S)cc1 + ClCl (chlorine) = COc1ccc(C=S)cc1Cl + Cl (hydrogen chloride) | chlorination of the aromatic ring | -1.171 |
| COc1ccc(C=S)cc1 + ClCl (chlorine) = S=Cc1ccc(OCCl)cc1 + Cl (hydrogen chloride) | chlorination of a saturated carbon | -1.275 |
| COc1ccc(C=S)cc1 + ClCl (chlorine) = COc1ccc(C=S)c(Cl)c1 + Cl (hydrogen chloride) | chlorination of the aromatic ring | -1.210 |
| COc1ccc(C=S)cc1 + O[N+](=O)[O-] (nitric acid) = COc1ccc(C=S)c([N+](=O)[O-])c1 + O (water) | nitration of the aromatic ring with nitric acid | -1.063 |
| Clc1cccc2ccccc12 (1-chloronaphthalene) + ClCl (chlorine) = Clc1cccc2c(Cl)cccc12 + Cl (hydrogen chloride) | chlorination of the aromatic ring | -1.249 |
| Clc1cccc2ccccc12 (1-chloronaphthalene) + O[N+](=O)[O-] (nitric acid) = O=[N+]([O-])c1ccc2cccc(Cl)c2c1 + O (water) | nitration of the aromatic ring with nitric acid | -1.298 |
| Clc1cccc2ccccc12 (1-chloronaphthalene) + ClCl (chlorine) = Clc1ccc2c(Cl)cccc2c1 + Cl (hydrogen chloride) | chlorination of the aromatic ring | -1.269 |
| Clc1cccc2ccccc12 (1-chloronaphthalene) + O[N+](=O)[O-] (nitric acid) = O=[N+]([O-])c1cc(Cl)c2ccccc2c1 + O (water) | nitration of the aromatic ring with nitric acid | -1.282 |
| C#Cc1cc(SC)n[nH]1 + ClCl (chlorine) = C#Cc1[nH]nc(SC)c1Cl + Cl (hydrogen chloride) | chlorination of the aromatic ring | -1.116 |
| C#Cc1cc(SC)n[nH]1 + ClCl (chlorine) = C#Cc1cc(SCCl)n[nH]1 + Cl (hydrogen chloride) | chlorination of a saturated carbon | -1.122 |
| C#Cc1cc(SC)n[nH]1 + [H][H] (hydrogen) = C=Cc1cc(SC)n[nH]1 | hydrogenation of the C#C bond to C=C | -1.832 |
| C#Cc1cc(SC)n[nH]1 + OO (hydrogen peroxide) = C#Cc1cc(S(C)=O)n[nH]1 + O (water) | oxidation of the sulfur atom with hydrogen peroxide | -2.092 |
| CC(C)(C)c1cccc(C(=O)OCC(=O)O)c1 + CN (methylamine) = CNC(=O)COC(=O)c1cccc(C(C)(C)C)c1 + O (water) | condensation of the acid with methylamine | -0.354 |
| CC(C)(C)c1cccc(C(=O)OCC(=O)O)c1 = COC(=O)c1cccc(C(C)(C)C)c1 + O=C=O (carbon dioxide) | loss of carbon dioxide | -0.346 |
| CC(C)(C)c1cccc(C(=O)OCC(=O)O)c1 + ClCl (chlorine) = CC(C)(C)c1cccc(C(=O)OC(Cl)C(=O)O)c1 + Cl (hydrogen chloride) | chlorination of a saturated carbon | -1.071 |
| CC(C)(C)c1cccc(C(=O)OCC(=O)O)c1 + C (methane) = CC(C)C (isobutane) + Cc1cccc(C(=O)OCC(=O)O)c1 | exchange of groups with methane | 0.142 |